Calculated bond lengths and angles of CC(C)(C)[C@@H]1CCC[C@H]2OCCCC[C@@H]12 (isolated molecules, atoms numbered as in the SMILES, hydrogens last)

| bond | length (Å) |
| --- | --- |
| C1-C2 | 1.535 |
| C2-C3 | 1.536 |
| C2-C4 | 1.530 |
| C2-C5 | 1.568 |
| C5-C6 | 1.537 |
| C6-C7 | 1.521 |
| C7-C8 | 1.514 |
| C8-C9 | 1.516 |
| C9-O10 | 1.428 |
| O10-C11 | 1.415 |
| C11-C12 | 1.519 |
| C12-C13 | 1.529 |
| C13-C14 | 1.533 |
| C14-C15 | 1.542 |
| C15-C5 | 1.551 |
| C15-C9 | 1.533 |
| C1-H16 | 1.091 |
| C1-H17 | 1.092 |
| C1-H18 | 1.084 |
| C3-H19 | 1.091 |
| C3-H20 | 1.092 |
| C3-H21 | 1.088 |
| C4-H22 | 1.091 |
| C4-H23 | 1.091 |
| C4-H24 | 1.090 |
| C5-H25 | 1.098 |
| C6-H26 | 1.087 |
| C6-H27 | 1.096 |
| C7-H28 | 1.092 |
| C7-H29 | 1.091 |
| C8-H30 | 1.094 |
| C8-H31 | 1.091 |
| C9-H32 | 1.093 |
| C11-H33 | 1.097 |
| C11-H34 | 1.090 |
| C12-H35 | 1.093 |
| C12-H36 | 1.093 |
| C13-H37 | 1.093 |
| C13-H38 | 1.092 |
| C14-H39 | 1.090 |
| C14-H40 | 1.091 |
| C15-H41 | 1.097 |

| angle | value (degrees) |
| --- | --- |
| C1-C2-C3 | 105.3 |
| C1-C2-C4 | 109.0 |
| C1-C2-C5 | 112.4 |
| C3-C2-C4 | 107.7 |
| C3-C2-C5 | 110.3 |
| C4-C2-C5 | 111.9 |
| C2-C5-C6 | 111.1 |
| C2-C5-C15 | 115.2 |
| C6-C5-C15 | 110.0 |
| C5-C6-C7 | 113.1 |
| C6-C7-C8 | 109.9 |
| C7-C8-C9 | 110.3 |
| C8-C9-O10 | 108.4 |
| C8-C9-C15 | 113.6 |